**Conformers of O=C(O)[C@@H]1CCCN(C(F)F)c2ncnnc21, calculated (isolated molecules, atoms numbered as in the SMILES, hydrogens last, ±0.4 kJ/mol)**

conformer	shape	ΔE (kJ/mol)
1	O1-C2-O3-H18 -176°; O1-C2-C4-C5 -71°; C7-N8-C9-F10 -64°; hydrogen bond O3-H···N16 1.74 Å	0.0
2	O1-C2-O3-H18 5°; O1-C2-C4-C5 13°; C7-N8-C9-F10 -63°	2.6
3	O1-C2-O3-H18 4°; O1-C2-C4-C5 47°; C7-N8-C9-F10 62°	3.1